## Computed effects of one substituent (isolated molecules, 298.15 K, ±3 kJ/mol)

### Bond dissociation enthalpy

substituent: molecule | product | bond dissociation enthalpy (kJ/mol)
- bromo: O=C(CBr)NCc1ccccc1 | O=C([CH]Br)NCc1ccccc1 + [H] | 395
- H: CC(=O)NCc1ccccc1 | [CH2]C(=O)NCc1ccccc1 + [H] | 412
- peroxycarboxy: O=C(CC(=O)OO)NCc1ccccc1 | O=C([CH]C(=O)OO)NCc1ccccc1 + [H] | 390
- methylsulfonyl: CS(=O)(=O)CC(=O)NCc1ccccc1 | CS(=O)(=O)[CH]C(=O)NCc1ccccc1 + [H] | 422
- azido: [N-]=[N+]=NCC(=O)NCc1ccccc1 | [N-]=[N+]=N[CH]C(=O)NCc1ccccc1 + [H] | 361
- aminomethyl: NCCC(=O)NCc1ccccc1 | NC[CH]C(=O)NCc1ccccc1 + [H] | 403
- dimethoxyphosphoryl: COP(=O)(CC(=O)NCc1ccccc1)OC | COP(=O)([CH]C(=O)NCc1ccccc1)OC + [H] | 411
- methyl: CCC(=O)NCc1ccccc1 | C[CH]C(=O)NCc1ccccc1 + [H] | 391

substituent: molecule | product | bond dissociation enthalpy (kJ/mol)
- hydroxy: O=C(NC(O)Cc1ccccc1)c1ccccc1 | O=C(NC(O)Cc1ccccc1)c1[c]cccc1 + [H] | 470
- bromo: O=C(NC(Br)Cc1ccccc1)c1ccccc1 | O=C(NC(Br)Cc1ccccc1)c1[c]cccc1 + [H] | 465
- fluoro: O=C(NC(F)Cc1ccccc1)c1ccccc1 | O=C(NC(F)Cc1ccccc1)c1[c]cccc1 + [H] | 465
- mercapto: O=C(NC(S)Cc1ccccc1)c1ccccc1 | O=C(NC(S)Cc1ccccc1)c1[c]cccc1 + [H] | 463
- chloro: O=C(NC(Cl)Cc1ccccc1)c1ccccc1 | O=C(NC(Cl)Cc1ccccc1)c1[c]cccc1 + [H] | 465
- methyl: CC(Cc1ccccc1)NC(=O)c1ccccc1 | CC(Cc1ccccc1)NC(=O)c1[c]cccc1 + [H] | 464
- H: O=C(NCCc1ccccc1)c1ccccc1 | O=C(NCCc1ccccc1)c1[c]cccc1 + [H] | 464
- amino: NC(Cc1ccccc1)NC(=O)c1ccccc1 | NC(Cc1ccccc1)NC(=O)c1[c]cccc1 + [H] | 464

### Oxidation of the C(=O)-H group with hydrogen peroxide with OO

substituent: molecule | product | reaction enthalpy (kJ/mol)
- bromo: O=CN(CBr)Cc1cccs1 | O=C(O)N(CBr)Cc1cccs1 + O | -345
- 4-pyridyl: O=CN(Cc1ccncc1)Cc1cccs1 | O=C(O)N(Cc1ccncc1)Cc1cccs1 + O | -342
- 4-fluorophenyl: O=CN(Cc1ccc(F)cc1)Cc1cccs1 | O=C(O)N(Cc1ccc(F)cc1)Cc1cccs1 + O | -342
- H: CN(C=O)Cc1cccs1 | CN(Cc1cccs1)C(=O)O + O | -343
- 4-methoxyphenyl: COc1ccc(CN(C=O)Cc2cccs2)cc1 | COc1ccc(CN(Cc2cccs2)C(=O)O)cc1 + O | -342
- nitro: O=CN(Cc1cccs1)C[N+](=O)[O-] | O=C(O)N(Cc1cccs1)C[N+](=O)[O-] + O | -347
- hydroxymethyl: O=CN(CCO)Cc1cccs1 | O=C(O)N(CCO)Cc1cccs1 + O | -340